Enthalpies of homolysis (computed, gas phase, 298.15 K, ±2 kJ/mol):

FC1C=CCC=C1:

bond: radicals formed, enthalpy of homolysis (kJ/mol)
C-H: F[C]1C=CCC=C1 + hydrogen atom ([H]), 319
C-H: FC1C=C[CH]C=C1 + hydrogen atom ([H]), 321
C-F: fluorine atom ([F]) + [CH]1C=CCC=C1, 375
C-H: FC1C=[C]CC=C1 + hydrogen atom ([H]), 461
C-H: FC1[C]=CCC=C1 + hydrogen atom ([H]), 467

COC(=O)C(N)F:

C-H: COC(=O)[C](N)F + hydrogen atom ([H]), 370
C-N: COC(=O)[CH]F + amino radical ([NH2]), 371
C-C: CO[C]=O + N[CH]F, 377
C-O: methyl radical ([CH3]) + NC(F)C([O])=O, 379
C-F: COC(=O)[CH]N + fluorine atom ([F]), 410
C-H: [CH2]OC(=O)C(N)F + hydrogen atom ([H]), 419
C-O: methoxy radical (C[O]) + NC(F)[C]=O, 422
N-H: COC(=O)C([NH])F + hydrogen atom ([H]), 444

CP(C)n1cnnc1Br:

C-P: methyl radical ([CH3]) + C[P]n1cnnc1Br, 309
N-P: C[P]C + BrC1=NN=C[N]1, 323
C-Br: CP(C)n1[c]nnc1 + bromine atom ([Br]), 348
C-H: [CH2]P(C)n1cnnc1Br + hydrogen atom ([H]), 411
C-H: CP(C)n1[c]nnc1Br + hydrogen atom ([H]), 490

OB(O)C=C(C(F)F)C1CC1:

C-H: OB(O)C=C([C](F)F)C1CC1 + hydrogen atom ([H]), 374
C-H: OB(O)C=C([C]1CC1)C(F)F + hydrogen atom ([H]), 391
C-C: OB(O)C=[C]C1CC1 + F[CH]F, 408
C-H: OB(O)[C]=C(C(F)F)C1CC1 + hydrogen atom ([H]), 436
C-F: OB(O)C=C([CH]F)C1CC1 + fluorine atom ([F]), 438
C-H: OB(O)C=C(C(F)F)C1[CH]C1 + hydrogen atom ([H]), 454
C-C: OB(O)C=[C]C(F)F + [CH]1CC1, 457
O-H: [O]B(O)C=C(C(F)F)C1CC1 + hydrogen atom ([H]), 481
C-B: O[B]O + [CH]=C(C(F)F)C1CC1, 487
B-O: hydroxyl radical ([OH]) + O[B]C=C(C(F)F)C1CC1, 614

CC(C)(C)c1cccc(C(=O)NCS(C)(=O)=O)c1:

C-S: [CH2]NC(=O)c1cccc(C(C)(C)C)c1 + C[S](=O)=O, 276
C-S: CC(C)(C)c1cccc(C(=O)NC[S](=O)=O)c1 + methyl radical ([CH3]), 301
C-C: methyl radical ([CH3]) + C[C](C)c1cccc(C(=O)NCS(C)(=O)=O)c1, 318
C-H: CC(C)(C)c1cccc(C(=O)N[CH]S(C)(=O)=O)c1 + hydrogen atom ([H]), 388
C-N: CC(C)(C)c1cccc([C]=O)c1 + CS(=O)(=O)C[NH], 410
C-N: CC(C)(C)c1cccc(C([NH])=O)c1 + [CH2]S(C)(=O)=O, 411
C-C: tert-butyl radical (C[C](C)C) + CS(=O)(=O)CNC(=O)c1c[c]ccc1, 415
C-H: [CH2]C(C)(C)c1cccc(C(=O)NCS(C)(=O)=O)c1 + hydrogen atom ([H]), 429
C-C: CC(C)(C)c1c[c]ccc1 + CS(=O)(=O)CN[C]=O, 434
C-H: [CH2]S(=O)(=O)CNC(=O)c1cccc(C(C)(C)C)c1 + hydrogen atom ([H]), 436
N-H: CC(C)(C)c1cccc(C(=O)[N]CS(C)(=O)=O)c1 + hydrogen atom ([H]), 455
C-H: CC(C)(C)c1[c]c(C(=O)NCS(C)(=O)=O)ccc1 + hydrogen atom ([H]), 459
C-H: CC(C)(C)c1cc[c]c(C(=O)NCS(C)(=O)=O)c1 + hydrogen atom ([H]), 466
C-H: CC(C)(C)c1[c]ccc(C(=O)NCS(C)(=O)=O)c1 + hydrogen atom ([H]), 467
C-H: CC(C)(C)c1c[c]cc(C(=O)NCS(C)(=O)=O)c1 + hydrogen atom ([H]), 472

O=C1OC(Cc2ccccc2)CC1O:

C-C: O=C1O[CH]CC1O + benzyl radical ([CH2]c1ccccc1), 332
C-H: O=C1OC(Cc2ccccc2)C[C]1O + hydrogen atom ([H]), 355
C-O: O=C1[CH]CC(Cc2ccccc2)O1 + hydroxyl radical ([OH]), 376
C-H: O=C1OC([CH]c2ccccc2)CC1O + hydrogen atom ([H]), 380
C-H: O=C1O[C](Cc2ccccc2)CC1O + hydrogen atom ([H]), 407
C-H: O=C1OC(Cc2ccccc2)[CH]C1O + hydrogen atom ([H]), 422
C-C: [CH2]C1CC(O)C(=O)O1 + phenyl radical ([c]1ccccc1), 439
O-H: [O]C1CC(Cc2ccccc2)OC1=O + hydrogen atom ([H]), 455
C-H: O=C1OC(Cc2[c]cccc2)CC1O + hydrogen atom ([H]), 470
C-H: O=C1OC(Cc2c[c]ccc2)CC1O + hydrogen atom ([H]), 472
C-H: O=C1OC(Cc2cc[c]cc2)CC1O + hydrogen atom ([H]), 473